# Reaction thermochemistry (calculated, gas phase, 298.15 K, ±0.6 kcal/mol)

reaction                                   heat of reaction (kcal/mol)  Gibbs energy of reaction (kcal/mol)
C=CC1CCC1SC + Br → CSC1CCC1C(C)Br          -20.2                        -9.0
C=CCC1CCC1CO + Br → CC(Br)CC1CCC1CO        -19.8                        -8.9
CC(=O)C1CCC1CF + C#N → CC(O)(C#N)C1CCC1CF  -11.0                        0.9
CC(=O)C1CCC1N + O → CC(O)(O)C1CCC1N        -7.7                         5.5
CC(=O)CC1CCC1 + [H][H] → CC(O)CC1CCC1      -12.8                        -3.6
CC(=O)NC1CCC1 + O → CC(=O)O + NC1CCC1      5.2                          4.4
CC(=O)NC1CCC1F + O → CC(=O)O + NC1CCC1F    4.7                          3.4
CC(C)(C)C1CCC1 + [H][H] → CCC(C)C(C)(C)C   -31.9                        -24.5